Vibrations (computed, gas phase, harmonic)

**CC(=O)[C@H]1C[C@@H]2SCCCC[C@@]2(C)CCS1, C13H22OS2**

Frequencies (harmonic, cm-1): 48, 56, 93, 96, 118, 141, 169, 190, 218, 227, 237, 253, 267, 274, 297, 310, 328, 343, 373, 407, 441, 482, 489, 519, 547, 562, 605, 672, 689, 703, 718, 759, 805, 827, 862, 884, 892, 909, 922, 955, 962, 973, 996, 1034, 1038, 1044, 1063, 1071, 1106, 1119, 1127, 1145, 1170, 1183, 1199, 1213, 1221, 1229, 1246, 1270, 1281, 1299, 1308, 1335, 1336, 1349, 1372, 1375, 1385, 1388, 1395, 1398, 1406, 1414, 1463, 1465, 1473, 1474, 1484, 1486, 1488, 1494, 1498, 1506, 1511, 1777, 3007, 3020, 3023, 3026, 3031, 3034, 3035, 3042, 3044, 3048, 3057, 3067, 3068, 3078, 3080, 3098, 3098, 3101, 3109, 3118, 3125, 3165
Zero-point energy: 208.3 kcal/mol
Entropy at 298.15 K (vibrations below 60 cm^-1 counted as 60): 539.2 J/(mol K)
Rotational constants (GHz): 0.742, 0.292, 0.247

**ClC1NCCCCN1, C5H11ClN2**

Frequencies (harmonic, cm-1): 90, 113, 207, 215, 299, 344, 375, 382, 540, 555, 666, 683, 741, 788, 880, 902, 913, 1007, 1015, 1068, 1092, 1134, 1154, 1228, 1236, 1287, 1293, 1302, 1319, 1365, 1393, 1398, 1416, 1480, 1486, 1497, 1502, 1524, 1527, 1554, 3009, 3038, 3042, 3055, 3082, 3100, 3103, 3108, 3185, 3588, 3594
Zero-point energy: 105.6 kcal/mol
Entropy at 298.15 K (vibrations below 60 cm^-1 counted as 60): 370.3 J/(mol K)
Rotational constants (GHz): 2.723, 1.303, 1.090

**COCNS(=O)(=O)c1cccc(C(C)C)c1, C11H17NO3S**

Frequencies (harmonic, cm-1): 20, 29, 37, 43, 96, 116, 119, 144, 197, 214, 227, 235, 260, 282, 308, 319, 328, 368, 382, 439, 451, 463, 468, 539, 566, 582, 600, 634, 697, 713, 811, 824, 869, 924, 930, 932, 941, 956, 975, 1001, 1014, 1063, 1087, 1107, 1111, 1116, 1141, 1166, 1182, 1184, 1188, 1203, 1235, 1250, 1294, 1339, 1342, 1350, 1378, 1398, 1404, 1423, 1429, 1455, 1465, 1485, 1492, 1496, 1498, 1503, 1508, 1511, 1516, 1521, 1626, 1646, 3023, 3033, 3034, 3037, 3038, 3099, 3107, 3112, 3117, 3118, 3120, 3157, 3175, 3195, 3196, 3211, 3609
Zero-point energy: 172.3 kcal/mol
Entropy at 298.15 K (vibrations below 60 cm^-1 counted as 60): 550.5 J/(mol K)
Rotational constants (GHz): 0.693, 0.305, 0.255

**C/N=C(/CN(C)C)[N+](=O)[O-], C5H11N3O2**

Frequencies (harmonic, cm-1): 48, 66, 77, 100, 112, 220, 243, 254, 267, 292, 326, 367, 391, 452, 501, 570, 645, 795, 858, 880, 963, 1060, 1072, 1075, 1124, 1129, 1138, 1186, 1214, 1223, 1306, 1317, 1394, 1398, 1448, 1450, 1469, 1486, 1487, 1493, 1505, 1507, 1518, 1519, 1602, 1778, 2952, 2956, 2985, 3042, 3084, 3084, 3086, 3123, 3131, 3133, 3139
Zero-point energy: 108.7 kcal/mol
Entropy at 298.15 K (vibrations below 60 cm^-1 counted as 60): 441.5 J/(mol K)
Rotational constants (GHz): 2.076, 0.932, 0.826